Reaction thermochemistry (computed, isolated molecules, 298.15 K, from a machine-learned potential, ±0.5 kcal/mol)

reaction                                                                          type                                reaction enthalpy (kcal/mol)  ΔG (kcal/mol)
C[N+]([O-])=CCN + C (methane) → CC=[N+](C)[O-] + CN (methylamine)                 exchange of groups with methane     3.2                           1.4
C[N+]([O-])=CCN + ClCl (chlorine) → NCC=[N+]([O-])CCl + Cl (hydrogen chloride)    chlorination of a saturated carbon  -25.4                         -24.4
C[N+]([O-])=CCN + C (methane) → C=[N+](C)[O-] + CCN (ethylamine)                  exchange of groups with methane     7.3                           5.7
C[N+]([O-])=CCN + ClCl (chlorine) → C[N+]([O-])=CC(N)Cl + Cl (hydrogen chloride)  chlorination of a saturated carbon  -34.0                         -32.9